**Electron affinities of radicals, computed (isolated molecules, 298.15 K, ±0.6 kcal/mol)**

radical: anion, electron affinity (kcal/mol)
[CH2]C(=O)Nc1cccnc1ON=O: [CH2-]C(=O)Nc1cccnc1ON=O, 50.9
CC(=O)[N]c1cccnc1ON=O: CC(=O)[N-]c1cccnc1ON=O, 72.2
[CH2]C(=O)OCOCC(F)(F)F: [CH2-]C(=O)OCOCC(F)(F)F, 53.8
O=Cc1cccc([N]C(=O)Cc2ccccc2)c1: O=Cc1cccc([N-]C(=O)Cc2ccccc2)c1, 74.3
O=Cc1cccc(NC(=O)[CH]c2ccccc2)c1: O=Cc1cccc(NC(=O)[CH-]c2ccccc2)c1, 50.3
[N-]=[N+]=NC(=O)c1ncccc1C[NH]: [N-]=[N+]=NC(=O)c1ncccc1C[NH-], 34.3